Computed enthalpies of isomers (isolated molecules, 298.15 K)

**C4H6BNO (±0.3 kcal/mol)**

| isomer | relative enthalpy (kcal/mol) |
| --- | --- |
| C#CBCC(N)=O | 0.0 |
| N#CBC[C@H]1CO1 | 11.6 |
| N#CCB[C@H]1CO1 | 15.7 |

**C9H4F3NO3 (±0.7 kcal/mol)**

| isomer | relative enthalpy (kcal/mol) |
| --- | --- |
| O=[N+]([O-])c1ccc2cc(C(F)(F)F)oc2c1 | 0.0 |
| O=[N+]([O-])c1cc2ccc(C(F)(F)F)cc2o1 | 3.2 |

**C11H18O5S (±0.3 kcal/mol)**

| isomer | relative enthalpy (kcal/mol) |
| --- | --- |
| C=C[C@H]1[C@H](S(C)(=O)=O)CC[C@@]1(CCO)C(=O)O | 0.0 |
| C=C[C@H]1[C@H](S(C)(=O)=O)CC[C@]1(CCO)C(=O)O | 1.5 |
| C=C[C@H]1[C@@H](S(C)(=O)=O)CC[C@]1(CCO)C(=O)O | 2.4 |
| C=C[C@H]1[C@@H](S(C)(=O)=O)CC[C@@]1(CCO)C(=O)O | 4.6 |

**C10H15NO3S (±0.2 kcal/mol)**

| isomer | relative enthalpy (kcal/mol) |
| --- | --- |
| O=CC1(S[C@H]2CCCC[C@@H]2[N+](=O)[O-])CC1 | 0.0 |
| O=CC1(S[C@H]2CCCC[C@H]2[N+](=O)[O-])CC1 | 1.0 |

**C10H9N (±0.2 kcal/mol)**

| isomer | relative enthalpy (kcal/mol) |
| --- | --- |
| C#C[C@H]1C[C@@H]1c1ccncc1 | 0.0 |
| C#C[C@H]1C[C@H]1c1ccncc1 | 0.1 |

**C11H13NO (±0.6 kcal/mol)**

| isomer | relative enthalpy (kcal/mol) |
| --- | --- |
| N#Cc1ccc(CCCCO)cc1 | 0.0 |
| COc1ccc(CCCC#N)cc1 | 5.5 |
| COCCCc1ccc(C#N)cc1 | 8.2 |
| O=CC/C=N/CCc1ccccc1 | 12.9 |
| O=CC/N=C/CCc1ccccc1 | 14.4 |